Geometry, calculated (gas phase, Å, at the energy minimum)

**O=C(C[C@@H]1CC[C@H]2CCCCCC[C@@H]2CCS1)[C@@H]1CCCCS1, C20H34OS2**

57
O=C(C[C@@H]1CC[C@H]2CCCCCC[C@@H]2CCS1)[C@@H]1CCCCS1
O 4.0534 0.6509 0.7660
C 3.7388 -0.2762 0.0527
C 2.5501 -1.1553 0.3903
C 1.4095 -0.3853 1.0426
C 0.4346 -1.3538 1.7290
C -0.9126 -0.7834 2.1960
C -2.1655 -1.1492 1.3751
C -3.4043 -0.8884 2.2333
C -3.6711 0.6014 2.4892
C -5.1016 1.0162 2.1633
C -5.5829 0.5572 0.7844
C -4.5834 0.7302 -0.3660
C -3.6164 -0.4314 -0.6779
C -2.2289 -0.4467 -0.0012
C -1.1824 -1.0604 -0.9587
C -0.0824 -0.0968 -1.3953
S 0.7031 0.8580 -0.0760
C 4.5565 -0.6510 -1.1745
C 5.8646 0.1227 -1.3075
C 5.6979 1.6035 -1.6494
C 4.9047 1.8458 -2.9283
C 3.5005 1.2699 -2.8394
S 3.5294 -0.5308 -2.6707
H 2.2046 -1.6899 -0.4948
H 2.9216 -1.9079 1.0971
H 1.8427 0.2640 1.8067
H 0.9756 -1.7326 2.6008
H 0.2754 -2.2257 1.0934
H -1.0908 -1.1501 3.2091
H -0.8403 0.3044 2.2728
H -2.1321 -2.2299 1.1843
H -3.2894 -1.4215 3.1792
H -4.2687 -1.3379 1.7454
H -3.4453 0.8605 3.5243
H -2.9921 1.2021 1.8817
H -5.7854 0.6241 2.9206
H -5.1710 2.1052 2.2197
H -6.4871 1.1206 0.5464
H -5.8946 -0.4892 0.8194
H -5.1701 0.8870 -1.2729
H -4.0061 1.6496 -0.2257
H -4.1263 -1.3893 -0.5265
H -3.4253 -0.3712 -1.7514
H -1.9429 0.5978 0.1517
H -1.6754 -1.4171 -1.8664
H -0.7265 -1.9430 -0.5163
H 0.6836 -0.6105 -1.9769
H -0.5020 0.6845 -2.0341
H 4.7625 -1.7231 -1.0992
H 6.4109 0.0345 -0.3668
H 6.4579 -0.3649 -2.0837
H 6.6901 2.0461 -1.7499
H 5.2043 2.1072 -0.8185
H 4.8341 2.9202 -3.1123
H 5.4188 1.3994 -3.7828
H 2.9450 1.6947 -2.0007
H 2.9323 1.4550 -3.7506

Rotational constants (GHz): 0.556, 0.099, 0.093

**O=C(C[C@@H]1CC[C@@H]2CCN[C@H]2C1)c1ccc2ncccc2c1, C19H22N2O**

44
O=C(C[C@@H]1CC[C@@H]2CCN[C@H]2C1)c1ccc2ncccc2c1
O 0.8440 -0.2693 -1.9727
C 0.1404 0.5038 -1.3528
C -0.7216 0.0305 -0.2002
C -0.4307 -1.3997 0.2266
C -1.4800 -1.8948 1.2255
C -1.3265 -3.3999 1.5264
C 0.1337 -3.8244 1.3901
C 0.6383 -4.9875 2.2450
C 2.1151 -4.6089 2.5591
N 2.3813 -3.2891 1.9546
C 1.0609 -2.6862 1.8024
C 0.9905 -1.5315 0.8164
C 0.0924 1.9465 -1.7423
C 0.9411 2.3797 -2.7946
C 0.9401 3.6841 -3.2022
C 0.0839 4.6291 -2.5829
N 0.1194 5.9173 -3.0245
C -0.6810 6.7794 -2.4391
C -1.5706 6.4568 -1.3890
C -1.6144 5.1658 -0.9382
C -0.7699 4.2029 -1.5362
C -0.7454 2.8476 -1.1285
H -1.7655 0.1323 -0.5164
H -0.5933 0.7084 0.6484
H -0.4889 -2.0266 -0.6666
H -1.3793 -1.3191 2.1505
H -2.4818 -1.6903 0.8435
H -1.9552 -3.9820 0.8512
H -1.6776 -3.6067 2.5398
H 0.3520 -4.0376 0.3374
H 0.0600 -5.0524 3.1680
H 0.5560 -5.9481 1.7392
H 2.2621 -4.5383 3.6366
H 2.8281 -5.3382 2.1804
H 2.7609 -3.4284 1.0246
H 0.7468 -2.3457 2.7977
H 1.6997 -1.6960 0.0031
H 1.2826 -0.5990 1.3065
H 1.5848 1.6466 -3.2582
H 1.5821 4.0328 -3.9982
H -0.6359 7.7976 -2.8060
H -2.1964 7.2262 -0.9616
H -2.2788 4.8710 -0.1366
H -1.4034 2.5412 -0.3261

Rotational constants (GHz): 0.915, 0.098, 0.093

**O=C(C[C@@H]1CC[C@H]2CCN[C@@H]2C1)c1ccc2ncccc2c1, C19H22N2O**

44
O=C(C[C@@H]1CC[C@H]2CCN[C@@H]2C1)c1ccc2ncccc2c1
O 0.1356 1.9133 -1.2044
C 0.6235 0.8020 -1.1460
C 0.7287 0.0511 0.1658
C -0.0082 0.7135 1.3202
C 0.4362 0.0955 2.6508
C -0.3041 0.6784 3.8574
C -1.7963 0.5527 3.6280
C -2.7656 1.1745 4.6278
C -4.0440 1.4130 3.7898
N -3.6547 1.1184 2.3928
C -2.2042 1.2423 2.3395
C -1.5280 0.6146 1.1413
C 1.1630 0.1572 -2.3831
C 1.0241 0.8531 -3.6125
C 1.4991 0.3184 -4.7773
C 2.1471 -0.9424 -4.7768
N 2.6058 -1.4327 -5.9623
C 3.2072 -2.6009 -5.9410
C 3.4070 -3.3748 -4.7751
C 2.9495 -2.8919 -3.5798
C 2.2948 -1.6397 -3.5528
C 1.7887 -1.0671 -2.3617
H 0.3625 -0.9698 0.0247
H 1.7959 -0.0403 0.3961
H 0.2598 1.7741 1.3251
H 1.5142 0.2290 2.7688
H 0.2547 -0.9846 2.6150
H 0.0014 0.1629 4.7698
H -0.0409 1.7337 3.9802
H -2.0480 -0.5068 3.5058
H -2.3622 2.1233 4.9860
H -2.9501 0.5435 5.4951
H -4.3941 2.4411 3.9134
H -4.8543 0.7496 4.0900
H -4.1127 1.7420 1.7433
H -1.8770 2.2953 2.4062
H -1.8310 -0.4358 1.0788
H -1.8255 1.1063 0.2144
H 0.5320 1.8144 -3.5958
H 1.3994 0.8327 -5.7223
H 3.5647 -2.9708 -6.8943
H 3.9141 -4.3258 -4.8435
H 3.0812 -3.4471 -2.6603
H 1.9107 -1.6155 -1.4372

Rotational constants (GHz): 0.888, 0.097, 0.093

**O=C(C[C@@H]1CC[C@@H]2NC[C@H]2C1)N1CCSC1, C12H20N2OS**

36
O=C(C[C@@H]1CC[C@@H]2NC[C@H]2C1)N1CCSC1
O -0.2738 -1.0329 -2.5578
C 0.3673 -1.1797 -1.5276
C 0.7852 -0.0192 -0.6442
C 0.0518 1.2777 -0.9797
C 0.7603 2.4821 -0.3163
C 0.5655 2.6233 1.2091
C -0.9293 2.6044 1.3832
N -1.6934 2.4098 2.6396
C -2.7068 1.6602 1.8254
C -1.5472 1.3163 0.8730
C -1.4552 1.1891 -0.6256
N 0.7689 -2.4143 -1.1229
C 1.5367 -2.7057 0.0822
C 2.0245 -4.1366 -0.0745
S 0.6424 -5.0007 -0.8561
C 0.3724 -3.5674 -1.9198
H 0.6574 -0.2927 0.4043
H 1.8617 0.1236 -0.7860
H 0.1299 1.4063 -2.0600
H 0.3812 3.3956 -0.7827
H 1.8247 2.4345 -0.5558
H 1.0377 3.5434 1.5576
H 1.0154 1.7893 1.7520
H -1.3562 3.4402 0.8066
H -2.0426 3.2655 3.0530
H -3.4413 2.3197 1.3528
H -3.2098 0.8526 2.3522
H -1.0089 0.4966 1.3549
H -1.9853 2.0145 -1.1069
H -1.8680 0.2619 -1.0221
H 2.3770 -2.0181 0.1755
H 0.9112 -2.6190 0.9735
H 2.9046 -4.1844 -0.7147
H 2.2477 -4.6009 0.8820
H -0.6765 -3.4993 -2.1955
H 0.9705 -3.6355 -2.8287

Rotational constants (GHz): 0.967, 0.214, 0.207

**O=C(C[C@@H]1CC[C@H]2NC[C@@H]2C1)N1CCSC1, C12H20N2OS**

36
O=C(C[C@@H]1CC[C@H]2NC[C@@H]2C1)N1CCSC1
O -2.4312 0.0110 0.0846
C -1.6881 -0.8344 -0.3917
C -0.2805 -0.5215 -0.8640
C 0.2251 0.8308 -0.3816
C 1.4939 1.2100 -1.1757
C 2.1597 2.5370 -0.7595
C 2.3458 2.4049 0.7276
N 2.6415 3.4867 1.6975
C 1.7692 2.7577 2.6754
C 1.0299 2.1899 1.4507
C 0.4291 0.8422 1.1491
N -2.1005 -2.1209 -0.5459
C -1.3081 -3.2067 -1.1106
C -2.2948 -4.3237 -1.4070
S -3.4447 -4.2859 -0.0127
C -3.4317 -2.4817 -0.0760
H -0.2879 -0.5512 -1.9587
H 0.4025 -1.3126 -0.5418
H -0.5493 1.5703 -0.6012
H 1.2380 1.2407 -2.2370
H 2.2301 0.4065 -1.0591
H 1.5082 3.3852 -0.9778
H 3.0926 2.6742 -1.3090
H 2.9905 1.5331 0.9232
H 3.6144 3.5490 1.9710
H 1.2234 3.3962 3.3660
H 2.3076 1.9785 3.2249
H 0.3441 2.9710 1.1122
H -0.5280 0.6699 1.6402
H 1.1166 0.0404 1.4397
H -0.5551 -3.5516 -0.3984
H -0.8063 -2.8796 -2.0207
H -1.8147 -5.2970 -1.4544
H -2.8304 -4.1378 -2.3370
H -3.6134 -2.0718 0.9140
H -4.1976 -2.1088 -0.7561

Rotational constants (GHz): 1.393, 0.177, 0.168

**O=C(C[C@@H]1CC[C@@H]2NCCC[C@@H]12)c1cncnc1O, C14H19N3O2**

38
O=C(C[C@@H]1CC[C@@H]2NCCC[C@@H]12)c1cncnc1O
O -1.3576 -3.2395 0.3318
C -0.3274 -2.5869 0.1716
C -0.3180 -1.4145 -0.7696
C -0.4857 -0.0976 -0.0058
C -1.8403 0.0205 0.7438
C -2.2996 1.4892 0.5756
C -1.0782 2.1954 0.0063
N -1.3122 3.4748 -0.6341
C -0.0675 3.9650 -1.2316
C 0.6364 2.9644 -2.1532
C 0.8637 1.6181 -1.4598
C -0.4607 1.1340 -0.9016
C 0.8833 -2.9190 0.9410
C 2.0927 -2.2462 0.7958
N 3.1890 -2.5442 1.4885
C 3.0488 -3.5562 2.3502
N 1.9644 -4.2832 2.5886
C 0.8785 -3.9709 1.8888
O -0.1986 -4.6924 2.1261
H 0.6052 -1.3972 -1.3507
H -1.1557 -1.5460 -1.4540
H 0.3314 -0.0007 0.7169
H -1.7307 -0.2490 1.7933
H -2.5670 -0.6716 0.3186
H -3.1160 1.5536 -0.1472
H -2.6493 1.9362 1.5033
H -0.3643 2.3802 0.8203
H -2.0112 3.3575 -1.3605
H 0.6024 4.2255 -0.4075
H -0.2838 4.8868 -1.7704
H 1.5843 3.3865 -2.4914
H 0.0203 2.8068 -3.0435
H 1.5730 1.7444 -0.6345
H 1.3028 0.9001 -2.1564
H -1.1618 0.9714 -1.7334
H 2.1843 -1.4301 0.0899
H 3.9280 -3.8164 2.9247
H -0.9029 -4.3487 1.5300

Rotational constants (GHz): 0.801, 0.189, 0.168